**Bond dissociation enthalpy by substituent, calculated (gas phase, 298.15 K, ±0.6 kcal/mol)**

substituent	molecule	product	bond dissociation enthalpy (kcal/mol)
methylthio	COc1cccc(NCSC)c1	COc1[c]ccc(NCSC)c1 + [H]	113.5
ethyl	CCCNc1cccc(OC)c1	CCCNc1cc[c]c(OC)c1 + [H]	113.5
fluoro	COc1cccc(NCF)c1	COc1[c]ccc(NCF)c1 + [H]	113.6
acetoxy	COc1cccc(NCOC(C)=O)c1	COc1[c]ccc(NCOC(C)=O)c1 + [H]	113.6
aminomethyl	COc1cccc(NCCN)c1	COc1[c]ccc(NCCN)c1 + [H]	113.6
ethynyl	C#CCNc1cccc(OC)c1	C#CCNc1cc[c]c(OC)c1 + [H]	113.6
amino	COc1cccc(NCN)c1	COc1[c]ccc(NCN)c1 + [H]	113.6
chloro	COc1cccc(NCCl)c1	COc1[c]ccc(NCCl)c1 + [H]	113.6
vinyl	C=CCNc1cccc(OC)c1	C=CCNc1cc[c]c(OC)c1 + [H]	113.6
methyl	CCNc1cccc(OC)c1	CCNc1cc[c]c(OC)c1 + [H]	113.6
benzyl	COc1cccc(NCCc2ccccc2)c1	COc1[c]ccc(NCCc2ccccc2)c1 + [H]	113.6
cyclopropyl	COc1cccc(NCC2CC2)c1	COc1[c]ccc(NCC2CC2)c1 + [H]	113.6
acetamido	COc1cccc(NCNC(C)=O)c1	COc1[c]ccc(NCNC(C)=O)c1 + [H]	113.6
tert-butyl	COc1cccc(NCC(C)(C)C)c1	COc1[c]ccc(NCC(C)(C)C)c1 + [H]	113.7
isopropyl	COc1cccc(NCC(C)C)c1	COc1[c]ccc(NCC(C)C)c1 + [H]	113.7
hydroxy	COc1cccc(NCO)c1	COc1[c]ccc(NCO)c1 + [H]	113.7
dimethylamino	COc1cccc(NCN(C)C)c1	COc1[c]ccc(NCN(C)C)c1 + [H]	113.7
H	CNc1cccc(OC)c1	CNc1cc[c]c(OC)c1 + [H]	113.7
acetyl	COc1cccc(NCC(C)=O)c1	COc1[c]ccc(NCC(C)=O)c1 + [H]	113.7
methylsulfonyl	COc1cccc(NCS(C)(=O)=O)c1	COc1[c]ccc(NCS(C)(=O)=O)c1 + [H]	113.7
mercapto	COc1cccc(NCS)c1	COc1[c]ccc(NCS)c1 + [H]	113.7
methoxycarbonyl	COC(=O)CNc1cccc(OC)c1	COC(=O)CNc1cc[c]c(OC)c1 + [H]	113.7
bromo	COc1cccc(NCBr)c1	COc1[c]ccc(NCBr)c1 + [H]	113.7
hydroxymethyl	COc1cccc(NCCO)c1	COc1[c]ccc(NCCO)c1 + [H]	113.7
carboxy	COc1cccc(NCC(=O)O)c1	COc1[c]ccc(NCC(=O)O)c1 + [H]	113.7
formyl	COc1cccc(NCC=O)c1	COc1[c]ccc(NCC=O)c1 + [H]	113.7
methoxy	COCNc1cccc(OC)c1	COCNc1cc[c]c(OC)c1 + [H]	113.7
nitro	COc1cccc(NC[N+](=O)[O-])c1	COc1[c]ccc(NC[N+](=O)[O-])c1 + [H]	113.8
cyano	COc1cccc(NCC#N)c1	COc1[c]ccc(NCC#N)c1 + [H]	113.8
trifluoromethyl	COc1cccc(NCC(F)(F)F)c1	COc1[c]ccc(NCC(F)(F)F)c1 + [H]	113.8
phenyl	COc1cccc(NCc2ccccc2)c1	COc1[c]ccc(NCc2ccccc2)c1 + [H]	113.9
carbamoyl	COc1cccc(NCC(N)=O)c1	COc1[c]ccc(NCC(N)=O)c1 + [H]	114.0

substituent	molecule	product	bond dissociation enthalpy (kcal/mol)
H	CNC(=O)OCC=O	C[N]C(=O)OCC=O + [H]	107.4
mercapto	O=CCOC(=O)NCS	O=CCOC(=O)[N]CS + [H]	107.6
dimethylamino	CN(C)CNC(=O)OCC=O	CN(C)C[N]C(=O)OCC=O + [H]	107.7
hydroxymethyl	O=CCOC(=O)NCCO	O=CCOC(=O)[N]CCO + [H]	107.7
methyl	CCNC(=O)OCC=O	CC[N]C(=O)OCC=O + [H]	107.7
tert-butyl	CC(C)(C)CNC(=O)OCC=O	CC(C)(C)C[N]C(=O)OCC=O + [H]	107.8
ethyl	CCCNC(=O)OCC=O	CCC[N]C(=O)OCC=O + [H]	107.8
isopropyl	CC(C)CNC(=O)OCC=O	CC(C)C[N]C(=O)OCC=O + [H]	107.8
benzyl	O=CCOC(=O)NCCc1ccccc1	O=CCOC(=O)[N]CCc1ccccc1 + [H]	108.0
cyclopropyl	O=CCOC(=O)NCC1CC1	O=CCOC(=O)[N]CC1CC1 + [H]	108.0
vinyl	C=CCNC(=O)OCC=O	C=CC[N]C(=O)OCC=O + [H]	108.1
methylthio	CSCNC(=O)OCC=O	CSC[N]C(=O)OCC=O + [H]	108.3
aminomethyl	NCCNC(=O)OCC=O	NCC[N]C(=O)OCC=O + [H]	108.4
ethynyl	C#CCNC(=O)OCC=O	C#CC[N]C(=O)OCC=O + [H]	108.4
cyano	N#CCNC(=O)OCC=O	N#CC[N]C(=O)OCC=O + [H]	108.9
phenyl	O=CCOC(=O)NCc1ccccc1	O=CCOC(=O)[N]Cc1ccccc1 + [H]	109.0
methoxycarbonyl	COC(=O)CNC(=O)OCC=O	COC(=O)C[N]C(=O)OCC=O + [H]	109.0
fluoro	O=CCOC(=O)NCF	O=CCOC(=O)[N]CF + [H]	109.2
hydroxy	O=CCOC(=O)NCO	O=CCOC(=O)[N]CO + [H]	109.3
trifluoromethyl	O=CCOC(=O)NCC(F)(F)F	O=CCOC(=O)[N]CC(F)(F)F + [H]	109.4
carbamoyl	NC(=O)CNC(=O)OCC=O	NC(=O)C[N]C(=O)OCC=O + [H]	109.4
acetyl	CC(=O)CNC(=O)OCC=O	CC(=O)C[N]C(=O)OCC=O + [H]	109.6
amino	NCNC(=O)OCC=O	NC[N]C(=O)OCC=O + [H]	109.9
formyl	O=CCNC(=O)OCC=O	O=CC[N]C(=O)OCC=O + [H]	109.9
methoxy	COCNC(=O)OCC=O	COC[N]C(=O)OCC=O + [H]	110.0
acetamido	CC(=O)NCNC(=O)OCC=O	CC(=O)NC[N]C(=O)OCC=O + [H]	110.2
bromo	O=CCOC(=O)NCBr	O=CCOC(=O)[N]CBr + [H]	110.4
carboxy	O=CCOC(=O)NCC(=O)O	O=CCOC(=O)[N]CC(=O)O + [H]	110.5
chloro	O=CCOC(=O)NCCl	O=CCOC(=O)[N]CCl + [H]	110.9
nitro	O=CCOC(=O)NC[N+](=O)[O-]	O=CCOC(=O)[N]C[N+](=O)[O-] + [H]	112.3
acetoxy	CC(=O)OCNC(=O)OCC=O	CC(=O)OC[N]C(=O)OCC=O + [H]	112.4
methylsulfonyl	CS(=O)(=O)CNC(=O)OCC=O	CS(=O)(=O)C[N]C(=O)OCC=O + [H]	112.9